Electron affinities of radicals, computed (isolated molecules, 298.15 K, ±0.5 kcal/mol)

{"radical": "CC1CCC[C](C#N)C1", "anion": "CC1CCC[C-](C#N)C1", "electron_affinity_kcal_per_mol": 29.4}
{"radical": "[CH2]S(=O)(=O)c1cc(C=O)n[nH]1", "anion": "[CH2-]S(=O)(=O)c1cc(C=O)n[nH]1", "electron_affinity_kcal_per_mol": 69.2}
{"radical": "[O]P(=O)(O)c1ccccn1", "anion": "O=P([O-])(O)c1ccccn1", "electron_affinity_kcal_per_mol": 98.4}
{"radical": "CS(=O)(=O)C1=CC(C=O)=N[N]1", "anion": "CS(=O)(=O)c1cc(C=O)n[n-]1", "electron_affinity_kcal_per_mol": 104.6}